# Conformers, computed (gas phase, atoms numbered as in the SMILES, hydrogens last, ±0.4 kJ/mol)

## CSc1nccc(NC(C)=O)n1

conformer	shape	ΔE (kJ/mol)
1	C1-S2-C3-N4 0°; C6-C7-N8-C9 0°; C7-N8-C9-C10 -178°	0.00
2	C1-S2-C3-N4 -180°; C6-C7-N8-C9 0°; C7-N8-C9-C10 -178°	2.55
3	C1-S2-C3-N4 0°; C6-C7-N8-C9 -180°; C7-N8-C9-C10 0°	12.49
4	C1-S2-C3-N4 -179°; C6-C7-N8-C9 -176°; C7-N8-C9-C10 -1°	15.48
5	C1-S2-C3-N4 0°; C6-C7-N8-C9 0°; C7-N8-C9-C10 -1°	18.64

## CN[C@]1(S[C@H]2CNC[C@H]2C(=O)OC)Cc2cncnc2C1

conformer	shape	ΔE (kJ/mol)
1	C1-N2-C3-S4 -50°; N2-C3-S4-C5 -61°; C3-S4-C5-C6 146°; C8-C9-C10-O11 -134°; C9-C10-O12-C13 173°	0.00
2	C1-N2-C3-S4 -58°; N2-C3-S4-C5 -61°; C3-S4-C5-C6 104°; C8-C9-C10-O11 3°; C9-C10-O12-C13 -176°	0.13
3	C1-N2-C3-S4 -62°; N2-C3-S4-C5 174°; C3-S4-C5-C6 143°; C8-C9-C10-O11 33°; C9-C10-O12-C13 -174°	4.50
4	C1-N2-C3-S4 60°; N2-C3-S4-C5 72°; C3-S4-C5-C6 109°; C8-C9-C10-O11 -7°; C9-C10-O12-C13 176°	4.59
5	C1-N2-C3-S4 56°; N2-C3-S4-C5 55°; C3-S4-C5-C6 -39°; C8-C9-C10-O11 -165°; C9-C10-O12-C13 177°; hydrogen bond N2-H···N7 2.21 Å	6.42

## CN[C@]1(S[C@H]2CNC[C@@H]2C(=O)OC)Cc2cncnc2C1

conformer	shape	ΔE (kJ/mol)
1	C1-N2-C3-S4 -55°; N2-C3-S4-C5 -43°; C3-S4-C5-C6 176°; C8-C9-C10-O11 -20°; C9-C10-O12-C13 177°	0.00
2	C1-N2-C3-S4 53°; N2-C3-S4-C5 59°; C3-S4-C5-C6 139°; C8-C9-C10-O11 -105°; C9-C10-O12-C13 -178°; hydrogen bond N2-H···O11 2.21 Å	1.00
3	C1-N2-C3-S4 -69°; N2-C3-S4-C5 -56°; C3-S4-C5-C6 147°; C8-C9-C10-O11 128°; C9-C10-O12-C13 -180°	2.60
4	C1-N2-C3-S4 -54°; N2-C3-S4-C5 -43°; C3-S4-C5-C6 170°; C8-C9-C10-O11 -15°; C9-C10-O12-C13 178°	7.69
5	C1-N2-C3-S4 -175°; N2-C3-S4-C5 -60°; C3-S4-C5-C6 92°; C8-C9-C10-O11 -95°; C9-C10-O12-C13 -178°	8.68